**Computed reaction energies (isolated molecules, 298.15 K, ±0.7 kcal/mol)**

reaction	type	heat of reaction (kcal/mol)
NCNC(=O)C(F)CC(=O)O + CN -> CNC(=O)CC(F)C(=O)NCN + O	condensation of the acid with methylamine	-6.2